Conformers (computed, isolated molecules, atoms numbered as in the SMILES, hydrogens last, ±0.1 kcal/mol)

C[Si](C)(C)[C@@]1(SCO)CC[C@H](N)[C@@]1(F)/C=N/O:

conformer,shape,relative energy (kcal/mol)
1,C1-Si2-C5-S6 -61°; Si2-C5-S6-C7 -177°; C5-S6-C7-O8 -46°; S6-C7-O8-H29 82°; C10-C11-N12-H35 -66°,0.00
2,C1-Si2-C5-S6 -65°; Si2-C5-S6-C7 167°; C5-S6-C7-O8 102°; S6-C7-O8-H29 -63°; C10-C11-N12-H35 171°,0.13
3,C1-Si2-C5-S6 54°; Si2-C5-S6-C7 167°; C5-S6-C7-O8 102°; S6-C7-O8-H29 -62°; C10-C11-N12-H35 71°,0.32
4,C1-Si2-C5-S6 -65°; Si2-C5-S6-C7 165°; C5-S6-C7-O8 -78°; S6-C7-O8-H29 92°; C10-C11-N12-H35 -66°,1.39
5,C1-Si2-C5-S6 -180°; Si2-C5-S6-C7 117°; C5-S6-C7-O8 67°; S6-C7-O8-H29 12°; C10-C11-N12-H35 90°; hydrogen bond O8-H···N12 1.85 Å,3.46

C[Si](C)(C)C1(SCc2nncs2)CCCC1:

conformer,shape,relative energy (kcal/mol)
1,C1-Si2-C5-S6 -54°; Si2-C5-S6-C7 -169°; C5-S6-C7-C8 -77°; S6-C7-C8-N9 125°,0.00
2,C1-Si2-C5-S6 69°; Si2-C5-S6-C7 -174°; C5-S6-C7-C8 80°; S6-C7-C8-N9 -135°,0.10
3,C1-Si2-C5-S6 55°; Si2-C5-S6-C7 -87°; C5-S6-C7-C8 161°; S6-C7-C8-N9 133°,1.21
4,C1-Si2-C5-S6 69°; Si2-C5-S6-C7 -172°; C5-S6-C7-C8 178°; S6-C7-C8-N9 127°,1.64

C[Si](C)(C)[C@@]1([N+](=O)[O-])SN[C@H](N)[C@@H]1F:

conformer,shape,relative energy (kcal/mol)
1,C1-Si2-C5-N6 52°; Si2-C5-N6-O7 99°; N10-C11-N12-H26 -64°,0.00
2,C1-Si2-C5-N6 169°; Si2-C5-N6-O7 -162°; N10-C11-N12-H26 -88°; hydrogen bond N12-H···O7 2.26 Å,0.21
3,C1-Si2-C5-N6 64°; Si2-C5-N6-O7 -14°; N10-C11-N12-H26 54°,0.24
4,C1-Si2-C5-N6 -177°; Si2-C5-N6-O7 -11°; N10-C11-N12-H26 -65°; hydrogen bond N12-H···O8 2.09 Å,4.09
5,C1-Si2-C5-N6 -58°; Si2-C5-N6-O7 -17°; N10-C11-N12-H26 -62°; hydrogen bond N12-H···O8 2.20 Å,5.39

C[Si](C)(C)[C@@]1([N+](=O)[O-])SN[C@H](N)[C@H]1F:

conformer,shape,relative energy (kcal/mol)
1,C1-Si2-C5-N6 -48°; Si2-C5-N6-O7 -81°; N10-C11-N12-H26 67°,0.00
2,C1-Si2-C5-N6 48°; Si2-C5-N6-O7 76°; N10-C11-N12-H26 -167°,0.76
3,C1-Si2-C5-N6 67°; Si2-C5-N6-O7 -86°; N10-C11-N12-H26 174°,0.97